# Conformers of CP(C)COC(=N)CC1CCC1 (calculated, gas phase, atoms numbered as in the SMILES, hydrogens last, ±0.1 kcal/mol)

conformer	shape	relative energy (kcal/mol)
1	C1-P2-C4-O5 -53°; P2-C4-O5-C6 169°; C4-O5-C6-N7 1°; O5-C6-C8-C9 54°; C6-C8-C9-C10 61°	0.00
2	C1-P2-C4-O5 -48°; P2-C4-O5-C6 -168°; C4-O5-C6-N7 0°; O5-C6-C8-C9 -51°; C6-C8-C9-C10 -168°	0.05
3	C1-P2-C4-O5 -50°; P2-C4-O5-C6 -177°; C4-O5-C6-N7 1°; O5-C6-C8-C9 70°; C6-C8-C9-C10 67°	0.05
4	C1-P2-C4-O5 -51°; P2-C4-O5-C6 176°; C4-O5-C6-N7 -1°; O5-C6-C8-C9 -84°; C6-C8-C9-C10 67°	0.21
5	C1-P2-C4-O5 -51°; P2-C4-O5-C6 177°; C4-O5-C6-N7 0°; O5-C6-C8-C9 61°; C6-C8-C9-C10 167°	0.71